**Reaction enthalpies from bond strengths (calculated, gas phase, 298.15 K, bond dissociation enthalpies in kJ/mol, from a machine-learned potential, ±2 kJ/mol)**

O=C(O)N1CCCCC1 + ammonia (N) -> NC1CCN(C(=O)O)CC1 + hydrogen ([H][H])
Broken: C-H in O=C(O)N1CCCCC1 415, N-H in ammonia (N) 449
Formed: C-N in NC1CCN(C(=O)O)CC1 362, H-H in hydrogen ([H][H]) 435
ΔH = 864 - 797 = 67 kJ/mol

CC(=O)Nc1cocc1S(C)(=O)=O + hydrogen ([H][H]) -> CS(=O)(=O)c1cocc1N + acetaldehyde (CC=O)
Broken: N-C in CC(=O)Nc1cocc1S(C)(=O)=O 362, H-H in hydrogen ([H][H]) 435
Formed: N-H in CS(=O)(=O)c1cocc1N 382, C-H in acetaldehyde (CC=O) 373
ΔH = 797 - 755 = 42 kJ/mol